Interaction energies of OC[C@@H](O)Br and C=O (formaldehyde), Br···C, calculated (gas phase, molecules kept rigid in the shapes that they have in contact, zero with the same shapes far apart, from a machine-learned potential, ±0.4 kJ/mol)

distance (Å)  interaction energy (kJ/mol)
3.29          -18.5
3.49          -30.1
3.69          -33.0
3.89          -31.2
4.09          -27.4
4.39          -21.0
4.69          -15.4
5.19          -9.0
5.69          -5.4
6.69          -2.2
7.69          -1.1
9.69          -0.4